# Conformers, calculated (isolated molecules, atoms numbered as in the SMILES, hydrogens last, from a machine-learned potential, ±0.4 kJ/mol)

## C[S@@](=O)C[C@](O)(S)C#N

| conformer | shape | relative energy (kJ/mol) |
| --- | --- | --- |
| 1 | C1-S2-C4-C5 -164°; S2-C4-C5-O6 66°; C4-C5-O6-H15 -46°; C4-C5-S7-H16 180°; hydrogen bond O6-H···O3 1.85 Å | 0.0 |
| 2 | C1-S2-C4-C5 -153°; S2-C4-C5-O6 71°; C4-C5-O6-H15 -52°; C4-C5-S7-H16 76°; hydrogen bond O6-H···O3 1.85 Å | 3.8 |
| 3 | C1-S2-C4-C5 -89°; S2-C4-C5-O6 -58°; C4-C5-O6-H15 54°; C4-C5-S7-H16 -177°; hydrogen bond O6-H···O3 1.79 Å | 3.9 |
| 4 | C1-S2-C4-C5 -160°; S2-C4-C5-O6 66°; C4-C5-O6-H15 -44°; C4-C5-S7-H16 -59°; hydrogen bond O6-H···O3 1.81 Å | 4.3 |
| 5 | C1-S2-C4-C5 -85°; S2-C4-C5-O6 -57°; C4-C5-O6-H15 49°; C4-C5-S7-H16 -74°; hydrogen bond O6-H···O3 1.76 Å | 6.6 |

## C[S@@](=O)C[C@H](O)C#N

| conformer | shape | relative energy (kJ/mol) |
| --- | --- | --- |
| 1 | C1-S2-C4-C5 -163°; S2-C4-C5-O6 68°; C4-C5-O6-H15 -48°; hydrogen bond O6-H···O3 1.89 Å | 0.0 |
| 2 | C1-S2-C4-C5 -80°; S2-C4-C5-O6 -71°; C4-C5-O6-H15 61°; hydrogen bond O6-H···O3 1.90 Å | 1.8 |
| 3 | C1-S2-C4-C5 -166°; S2-C4-C5-O6 -67°; C4-C5-O6-H15 166° | 9.0 |
| 4 | C1-S2-C4-C5 -140°; S2-C4-C5-O6 -53°; C4-C5-O6-H15 82°; hydrogen bond O6-H···O3 2.23 Å | 9.6 |
| 5 | C1-S2-C4-C5 -74°; S2-C4-C5-O6 -150°; C4-C5-O6-H15 171° | 14.4 |

## CS[C@@](O)(C#N)CC#N

| conformer | shape | relative energy (kJ/mol) |
| --- | --- | --- |
| 1 | C1-S2-C3-O4 -63°; S2-C3-O4-H13 -52°; S2-C3-C7-C8 66° | 0.0 |
| 2 | C1-S2-C3-O4 -64°; S2-C3-O4-H13 176°; S2-C3-C7-C8 173° | 3.4 |
| 3 | C1-S2-C3-O4 -68°; S2-C3-O4-H13 -37°; S2-C3-C7-C8 -64° | 7.5 |
| 4 | C1-S2-C3-O4 -65°; S2-C3-O4-H13 78°; S2-C3-C7-C8 -177° | 9.1 |
| 5 | C1-S2-C3-O4 59°; S2-C3-O4-H13 58°; S2-C3-C7-C8 -177° | 9.5 |